## Conformers, calculated (isolated molecules, atoms numbered as in the SMILES, hydrogens last, ±0.004 eV)

### CS(=O)(=O)[C@H]1C[C@@H](C=O)CO1

conformer: shape | ΔE (eV)
- 1: C1-S2-C5-C6 -173°; C6-C7-C8-O9 -128° | 0.000
- 2: C1-S2-C5-C6 -174°; C6-C7-C8-O9 -128° | 0.002
- 3: C1-S2-C5-C6 -165°; C6-C7-C8-O9 147° | 0.027
- 4: C1-S2-C5-C6 -175°; C6-C7-C8-O9 129° | 0.060

### CS(=O)(=O)[C@H]1C[C@H](CN)CO1

- 1: C1-S2-C5-C6 -175°; C6-C7-C8-N9 -50°; C7-C8-N9-H21 -63° | 0.000
- 2: C1-S2-C5-C6 -171°; C6-C7-C8-N9 -176°; C7-C8-N9-H21 -65° | 0.026
- 3: C1-S2-C5-C6 -172°; C6-C7-C8-N9 -54°; C7-C8-N9-H21 -158° | 0.058
- 4: C1-S2-C5-C6 -173°; C6-C7-C8-N9 65°; C7-C8-N9-H21 58° | 0.059
- 5: C1-S2-C5-C6 -171°; C6-C7-C8-N9 -179°; C7-C8-N9-H21 61° | 0.067

### CS(=O)(=O)[C@H]1C[C@@H](CN)CO1

- 1: C1-S2-C5-C6 -173°; C6-C7-C8-N9 177°; C7-C8-N9-H21 68° | 0.000
- 2: C1-S2-C5-C6 -174°; C6-C7-C8-N9 -66°; C7-C8-N9-H21 69° | 0.014
- 3: C1-S2-C5-C6 -175°; C6-C7-C8-N9 50°; C7-C8-N9-H21 43° | 0.032
- 4: C1-S2-C5-C6 -175°; C6-C7-C8-N9 179°; C7-C8-N9-H21 56° | 0.036
- 5: C1-S2-C5-C6 -175°; C6-C7-C8-N9 -64°; C7-C8-N9-H21 -57° | 0.037

### CS(=O)(=O)[C@H]1C[C@H](Cl)CO1

- 1: C1-S2-C5-C6 -175° | 0.000
- 2: C1-S2-C5-C6 -172° | 0.036
- 3: C1-S2-C5-C6 -73° | 0.180
- 4: C1-S2-C5-C6 72° | 0.225